Conformers (calculated, gas phase, atoms numbered as in the SMILES, hydrogens last, machine-learned potential, ±0.1 kcal/mol)

**CN(C)c1cc(F)ccc1P(C)C**

conformer: shape | energy above the lowest (kcal/mol)
1: C1-N2-C4-C5 -101°; C9-C10-P11-C12 -5° | 0.00
2: C1-N2-C4-C5 113°; C9-C10-P11-C12 -54° | 1.90
3: C1-N2-C4-C5 -63°; C9-C10-P11-C12 -128° | 2.93

**CC(=O)N[C@H](Cl)NC(=O)c1ccccc1**

1: C1-C2-N4-C5 -173°; C2-N4-C5-Cl6 79°; N4-C5-N7-C8 -147°; C5-N7-C8-O9 7°; N7-C8-C10-C11 2°; hydrogen bond N7-H···O3 2.00 Å | 0.00
2: C1-C2-N4-C5 -173°; C2-N4-C5-Cl6 78°; N4-C5-N7-C8 -145°; C5-N7-C8-O9 9°; N7-C8-C10-C11 17°; hydrogen bond N7-H···O3 2.01 Å | 0.04
3: C1-C2-N4-C5 174°; C2-N4-C5-Cl6 -90°; N4-C5-N7-C8 49°; C5-N7-C8-O9 -10°; N7-C8-C10-C11 -157°; hydrogen bond N4-H···O9 2.06 Å | 0.12
4: C1-C2-N4-C5 173°; C2-N4-C5-Cl6 -88°; N4-C5-N7-C8 48°; C5-N7-C8-O9 -13°; N7-C8-C10-C11 156°; hydrogen bond N4-H···O9 2.05 Å | 0.55
5: C1-C2-N4-C5 -179°; C2-N4-C5-Cl6 -90°; N4-C5-N7-C8 -84°; C5-N7-C8-O9 9°; N7-C8-C10-C11 163° | 3.33

**C=C[C@H](O)O/C=C/C(N)=O**

1: C1-C2-C3-O4 -17°; C2-C3-O4-H15 -52°; C2-C3-O5-C6 -166°; C3-O5-C6-C7 -7°; C6-C7-C8-N9 179° | 0.00
2: C1-C2-C3-O4 -16°; C2-C3-O4-H15 -53°; C2-C3-O5-C6 -169°; C3-O5-C6-C7 -176°; C6-C7-C8-N9 -179° | 0.42
3: C1-C2-C3-O4 124°; C2-C3-O4-H15 -52°; C2-C3-O5-C6 -170°; C3-O5-C6-C7 -176°; C6-C7-C8-N9 -179° | 0.68
4: C1-C2-C3-O4 -7°; C2-C3-O4-H15 173°; C2-C3-O5-C6 61°; C3-O5-C6-C7 -178°; C6-C7-C8-N9 -179° | 1.09
5: C1-C2-C3-O4 -112°; C2-C3-O4-H15 -53°; C2-C3-O5-C6 -171°; C3-O5-C6-C7 -178°; C6-C7-C8-N9 -179° | 1.34

**C=C[C@H](O)O/C=C\C(N)=O**

1: C1-C2-C3-O4 -12°; C2-C3-O4-H15 154°; C2-C3-O5-C6 -161°; C3-O5-C6-C7 -3°; C6-C7-C8-N9 167°; hydrogen bond O4-H···O10 1.71 Å | 0.00
2: C1-C2-C3-O4 -15°; C2-C3-O4-H15 -53°; C2-C3-O5-C6 -171°; C3-O5-C6-C7 -177°; C6-C7-C8-N9 0° | 0.31
3: C1-C2-C3-O4 132°; C2-C3-O4-H15 -52°; C2-C3-O5-C6 -167°; C3-O5-C6-C7 -174°; C6-C7-C8-N9 2° | 0.80
4: C1-C2-C3-O4 -115°; C2-C3-O4-H15 -50°; C2-C3-O5-C6 -174°; C3-O5-C6-C7 176°; C6-C7-C8-N9 -1° | 1.16